Computed positions (bohr), displacements from the relaxed shape (bohr), forces (hartree/bohr, ±0.00018) and work on the way back, half of force times distance (hartree), distorted molecules. Atoms in the order of the SMILES, hydrogens last

CO[C@@](O)(CN)C1CCC1

Positions:
C1 0.918 2.944 -3.326
O2 1.795 2.745 -0.927
C3 1.328 0.418 0.053
O4 2.041 -1.696 -1.295
C5 2.612 0.282 2.469
N6 5.501 0.139 1.915
C7 -1.474 0.225 0.501
C8 -2.502 -2.264 1.970
C9 -4.858 -2.320 0.301
C10 -3.248 -0.793 -1.633
H11 1.403 1.340 -4.759
H12 2.046 4.408 -4.494
H13 -1.087 3.730 -3.513
H14 3.891 -1.900 -0.884
H15 2.165 -1.139 3.462
H16 2.227 2.203 3.654
H17 6.529 -0.089 3.467
H18 6.167 1.802 1.168
H19 -2.178 1.836 1.300
H20 -1.349 -3.879 1.489
H21 -2.705 -2.081 4.178
H22 -5.670 -4.066 -0.115
H23 -6.326 -1.435 1.123
H24 -4.096 0.605 -2.623
H25 -2.182 -1.899 -3.165

Displacements:
C1 -0.003 -0.175 0.186
O2 -0.163 0.058 0.157
C3 0.056 0.066 0.002
O4 -0.028 -0.008 0.133
C5 -0.115 -0.080 -0.068
N6 0.085 -0.051 -0.026
C7 0.081 0.098 0.020
C8 0.007 -0.086 -0.035
C9 -0.017 -0.053 0.045
C10 0.076 -0.074 0.060
H11 0.273 -0.119 -0.044
H12 0.077 -0.277 -0.168
H13 -0.017 0.095 -0.117
H14 0.032 -0.069 0.189
H15 -0.026 0.167 -0.155
H16 0.027 0.155 0.048
H17 0.084 0.104 -0.033
H18 0.143 -0.053 -0.060
H19 0.046 -0.047 -0.027
H20 -0.069 -0.083 -0.183
H21 0.111 -0.141 0.154
H22 -0.132 0.049 0.198
H23 0.072 -0.266 0.088
H24 0.223 -0.136 0.121
H25 0.130 0.044 -0.168

Forces:
C1 0.0023 0.0391 -0.1043
O2 0.0322 0.0171 -0.0132
C3 -0.0449 -0.0325 0.0227
O4 0.0431 -0.0054 -0.0153
C5 0.0968 0.1691 -0.0104
N6 -0.0303 0.0084 -0.0155
C7 -0.0150 -0.0972 -0.0129
C8 0.0078 0.0245 0.0464
C9 0.0655 -0.0018 -0.0181
C10 0.0288 -0.0354 -0.0031
H11 -0.0215 0.0118 0.0386
H12 -0.0116 -0.0092 0.0306
H13 0.0221 -0.0223 0.0058
H14 -0.0285 0.0026 -0.0077
H15 -0.0345 -0.1097 0.0729
H16 0.0036 -0.0455 -0.0259
H17 0.0023 -0.0073 0.0176
H18 -0.0130 -0.0079 0.0017
H19 -0.0183 0.0433 0.0213
H20 0.0085 -0.0011 0.0023
H21 0.0021 -0.0063 -0.0422
H22 -0.0006 -0.0358 -0.0167
H23 -0.0470 0.0499 0.0238
H24 -0.0355 0.0452 -0.0305
H25 -0.0145 0.0064 0.0319

Work:
C1 0.0131
O2 0.0032
C3 0.0023
O4 0.0016
C5 0.0120
N6 0.0013
C7 0.0055
C8 0.0018
C9 0.0009
C10 -0.0023
H11 0.0045
H12 0.0017
H13 0.0016
H14 0.0013
H15 0.0144
H16 0.0041
H17 0.0006
H18 0.0008
H19 0.0017
H20 0.0005
H21 0.0027
H22 0.0025
H23 0.0073
H24 0.0089
H25 0.0035

Sum of the work: 0.0953 hartree. Energy above the relaxed shape: 0.0928 hartree

CN(C)/C=C\C=N\C(F)F

Positions:
C1 -2.894 -1.240 -1.151
N2 -0.534 -2.071 -2.479
C3 -0.821 -3.001 -5.088
C4 1.825 -1.449 -1.595
C5 2.691 -0.163 0.373
C6 1.184 1.528 2.022
N7 2.402 2.548 3.818
C8 0.816 4.288 5.412
F9 -1.552 4.152 5.073
F10 1.420 3.570 7.901
H11 -4.366 -2.428 -1.886
H12 -3.155 0.767 -1.555
H13 -2.619 -1.619 0.849
H14 -1.472 -1.612 -6.241
H15 0.798 -4.008 -5.592
H16 -2.343 -4.558 -5.137
H17 3.222 -2.430 -2.781
H18 4.639 -0.129 0.658
H19 -0.815 1.794 1.878
H20 1.429 6.258 5.285

Displacements:
C1 -0.072 0.034 0.017
N2 0.038 0.099 -0.059
C3 0.075 0.032 -0.092
C4 0.039 0.096 0.031
C5 0.068 -0.044 0.028
C6 -0.054 0.067 -0.046
N7 -0.001 -0.061 -0.045
C8 -0.172 0.097 -0.061
F9 0.026 0.059 -0.047
F10 0.041 0.092 0.003
H11 0.062 -0.070 -0.033
H12 0.032 0.037 -0.028
H13 0.039 -0.050 -0.011
H14 -0.102 -0.131 0.036
H15 -0.046 -0.098 0.058
H16 0.061 -0.128 -0.060
H17 -0.017 0.000 -0.014
H18 -0.005 0.004 0.018
H19 -0.036 0.065 0.061
H20 -0.122 0.097 0.007

Forces:
C1 0.0413 -0.0067 -0.0183
N2 -0.0148 0.0041 0.0110
C3 -0.0379 -0.0541 0.0664
C4 -0.0069 -0.0380 -0.0455
C5 -0.0477 0.0323 0.0196
C6 0.0297 -0.0307 -0.0098
N7 -0.0203 0.0456 0.0312
C8 0.1045 -0.0177 0.0187
F9 -0.0669 -0.0089 -0.0046
F10 -0.0154 0.0060 -0.0191
H11 -0.0107 0.0010 -0.0015
H12 -0.0096 -0.0018 0.0051
H13 -0.0035 0.0035 0.0007
H14 -0.0079 0.0418 -0.0421
H15 0.0304 -0.0032 -0.0157
H16 0.0175 0.0233 0.0056
H17 -0.0013 0.0071 0.0069
H18 0.0267 0.0006 0.0068
H19 -0.0092 0.0003 -0.0098
H20 0.0022 -0.0046 -0.0055

Work:
C1 0.0018
N2 0.0004
C3 0.0053
C4 0.0027
C5 0.0021
C6 0.0016
N7 0.0021
C8 0.0104
F9 0.0010
F10 0.0001
H11 0.0003
H12 0.0003
H13 0.0002
H14 0.0031
H15 0.0010
H16 0.0011
H17 0.0000
H18 0.0000
H19 0.0001
H20 0.0004

Sum of the work: 0.0339 hartree. Energy above the relaxed shape: 0.0337 hartree

O=CCOC(=O)Cc1ccco1

Positions:
O1 2.537 -2.157 -6.238
C2 3.909 -2.652 -4.617
C3 3.964 -1.706 -1.834
O4 1.813 -0.424 -0.703
C5 -0.026 -2.303 -0.894
O6 0.218 -4.482 -1.115
C7 -2.572 -1.056 -0.662
C8 -2.600 0.868 1.238
C9 -2.856 3.492 1.102
C10 -2.608 4.400 3.580
C11 -1.567 2.798 5.050
O12 -1.884 0.244 4.007
H13 5.628 -3.381 -5.586
H14 5.896 -0.616 -1.494
H15 4.505 -3.428 -0.463
H16 -2.930 -0.317 -2.500
H17 -3.877 -2.407 -0.061
H18 -3.436 4.525 -0.528
H19 -2.691 6.781 3.922
H20 -1.453 2.345 7.228

Displacements:
O1 0.113 0.089 -0.225
C2 -0.243 -0.054 -0.034
C3 -0.152 0.151 -0.006
O4 0.022 0.320 0.428
C5 0.105 0.103 0.015
O6 0.086 0.172 -0.039
C7 0.046 0.021 -0.180
C8 -0.115 -0.182 -0.099
C9 0.026 -0.081 -0.037
C10 -0.178 -0.208 -0.020
C11 0.227 0.166 -0.042
O12 -0.066 -0.194 0.258
H13 -0.302 0.109 -0.374
H14 0.324 -0.175 -0.001
H15 -0.018 0.096 0.224
H16 0.300 0.028 -0.192
H17 0.090 0.099 -0.185
H18 -0.022 -0.042 0.023
H19 -0.127 0.227 -0.250
H20 -0.153 -0.119 0.175

Forces:
O1 -0.1026 0.0296 -0.0517
C2 0.0815 0.0080 0.0384
C3 0.0747 -0.0241 0.0529
O4 0.0212 -0.0509 -0.0454
C5 -0.0369 0.0658 0.0285
O6 0.0213 -0.0459 -0.0112
C7 0.0223 -0.0102 0.0078
C8 0.0169 0.0690 0.0714
C9 -0.0137 -0.0678 -0.0011
C10 -0.0045 0.1738 -0.0330
C11 -0.0067 -0.1392 0.1055
O12 0.0022 0.0507 -0.0756
H13 0.0172 -0.0149 0.0396
H14 -0.0472 -0.0071 -0.0158
H15 -0.0169 0.0295 -0.0361
H16 -0.0118 0.0086 -0.0116
H17 -0.0227 -0.0296 -0.0042
H18 -0.0003 0.0033 -0.0061
H19 0.0012 -0.0772 -0.0035
H20 0.0047 0.0284 -0.0487

Work:
O1 -0.0013
C2 0.0108
C3 0.0077
O4 0.0176
C5 -0.0017
O6 0.0028
C7 0.0003
C8 0.0108
C9 -0.0026
C10 0.0173
C11 0.0145
O12 0.0147
H13 0.0108
H14 0.0070
H15 0.0025
H16 0.0005
H17 0.0021
H18 0.0001
H19 0.0084
H20 0.0063

Sum of the work: 0.1288 hartree. Energy above the relaxed shape: 0.1377 hartree

CC(=O)O/C=C(/O)Cc1ccc(F)cc1

Positions:
C1 7.093 -3.472 0.357
C2 4.910 -3.788 1.921
O3 5.033 -4.633 4.023
O4 2.818 -2.927 0.754
C5 0.655 -3.391 2.325
C6 -1.538 -2.667 1.162
O7 -3.894 -2.698 2.525
C8 -1.929 -1.588 -1.406
C9 -2.334 1.191 -1.241
C10 -0.191 2.741 -1.851
C11 -0.517 5.393 -1.758
C12 -2.991 6.384 -1.414
F13 -3.189 8.814 -1.364
C14 -5.036 4.894 -0.858
C15 -4.485 2.188 -0.928
H16 8.782 -4.022 1.018
H17 7.048 -1.388 -0.252
H18 6.877 -4.412 -1.456
H19 0.924 -4.024 4.305
H20 -3.551 -3.388 4.390
H21 -3.700 -2.673 -2.126
H22 -0.450 -2.214 -2.481
H23 1.629 1.885 -2.312
H24 1.123 6.470 -2.183
H25 -6.789 5.689 -0.523
H26 -6.191 0.973 -0.451

Displacements:
C1 -0.033 -0.124 0.126
C2 -0.041 -0.009 -0.067
O3 -0.038 0.037 -0.049
O4 0.054 0.079 -0.140
C5 0.075 -0.129 -0.005
C6 0.089 -0.034 -0.135
O7 -0.039 0.062 -0.075
C8 0.052 0.087 -0.069
C9 -0.012 0.035 0.156
C10 0.071 0.010 0.005
C11 0.011 0.047 0.113
C12 -0.098 0.030 -0.007
F13 -0.015 -0.065 0.062
C14 -0.056 0.038 0.074
C15 0.190 -0.059 0.002
H16 -0.083 -0.100 -0.130
H17 -0.169 -0.029 0.030
H18 0.032 0.017 0.039
H19 0.082 -0.077 0.072
H20 -0.029 -0.161 0.067
H21 -0.055 -0.072 0.002
H22 -0.101 -0.005 -0.017
H23 0.055 -0.019 -0.100
H24 0.074 -0.117 0.055
H25 0.002 -0.036 0.057
H26 0.092 -0.070 0.102

Forces:
C1 -0.0304 0.0603 -0.0793
C2 0.0061 -0.0067 0.0144
O3 -0.0124 -0.0040 0.0095
O4 -0.0164 -0.0194 0.0359
C5 -0.0293 0.0246 -0.0318
C6 -0.0121 -0.0116 0.0578
O7 0.0428 -0.0278 0.0466
C8 -0.0665 -0.0330 0.0309
C9 0.1325 -0.0378 -0.0502
C10 -0.0202 0.0267 0.0145
C11 -0.0093 -0.0480 -0.0117
C12 0.0245 -0.0397 0.0138
F13 -0.0070 0.0495 -0.0026
C14 0.0608 -0.0455 -0.0195
C15 -0.1678 0.0638 0.0428
H16 0.0550 -0.0146 0.0359
H17 0.0097 -0.0274 0.0109
H18 -0.0064 -0.0042 -0.0023
H19 0.0002 0.0054 -0.0225
H20 -0.0097 0.0256 -0.0686
H21 0.0263 0.0234 0.0085
H22 0.0399 -0.0042 -0.0331
H23 -0.0060 0.0047 0.0040
H24 0.0033 0.0178 -0.0010
H25 -0.0327 0.0091 0.0063
H26 0.0251 0.0129 -0.0095

Work:
C1 0.0082
C2 0.0006
O3 0.0001
O4 0.0037
C5 0.0026
C6 0.0042
O7 0.0034
C8 0.0042
C9 0.0054
C10 0.0005
C11 0.0018
C12 0.0018
F13 0.0016
C14 0.0033
C15 0.0178
H16 0.0039
H17 0.0003
H18 0.0002
H19 0.0010
H20 0.0042
H21 0.0016
H22 0.0017
H23 0.0004
H24 0.0009
H25 0.0000
H26 -0.0002

Sum of the work: 0.0734 hartree. Energy above the relaxed shape: 0.0724 hartree